Vibrations, computed (isolated molecules, harmonic):

CC(C)[C@H]1CN[C@H]2N[C@H](N)C[C@@H]2C1, C10H21N3:

Harmonic vibrations (cm^-1): 14, 35, 87, 124, 203, 227, 231, 263, 303, 341, 344, 395, 395, 417, 421, 449, 463, 511, 550, 558, 595, 680, 785, 806, 813, 831, 872, 892, 911, 918, 930, 956, 963, 980, 1011, 1027, 1062, 1086, 1105, 1116, 1123, 1146, 1154, 1170, 1180, 1186, 1195, 1233, 1253, 1272, 1286, 1294, 1317, 1322, 1336, 1351, 1360, 1370, 1382, 1397, 1404, 1408, 1420, 1423, 1435, 1456, 1488, 1492, 1496, 1500, 1503, 1511, 1516, 1531, 1656, 2813, 2932, 3004, 3020, 3024, 3026, 3029, 3048, 3060, 3062, 3091, 3094, 3102, 3106, 3116, 3119, 3125, 3495, 3517, 3536, 3591
Zero-point energy: 197.5 kcal/mol
Entropy at 298.15 K (vibrations below 60 cm^-1 counted as 60): 463.4 J/(mol K)
Rotational constants (GHz): 1.711, 0.458, 0.409

CC(C)[C@H]1CN[C@H]2N[C@@H](N)C[C@H]2C1, C10H21N3:

Harmonic vibrations (cm^-1): 27, 83, 107, 115, 179, 235, 254, 261, 272, 292, 297, 358, 379, 407, 407, 467, 504, 525, 560, 600, 629, 674, 750, 794, 842, 871, 884, 904, 914, 929, 943, 960, 976, 981, 1006, 1043, 1060, 1081, 1100, 1107, 1131, 1143, 1148, 1182, 1184, 1205, 1217, 1230, 1263, 1277, 1291, 1302, 1326, 1334, 1339, 1346, 1362, 1370, 1376, 1392, 1397, 1405, 1408, 1410, 1424, 1469, 1476, 1493, 1494, 1497, 1501, 1509, 1517, 1519, 1663, 2948, 2975, 2998, 3009, 3028, 3029, 3035, 3038, 3042, 3046, 3081, 3084, 3104, 3104, 3107, 3108, 3119, 3494, 3504, 3533, 3584
Zero-point energy: 197.8 kcal/mol
Entropy at 298.15 K (vibrations below 60 cm^-1 counted as 60): 462.5 J/(mol K)
Rotational constants (GHz): 1.614, 0.445, 0.410

CC(C)[C@H]1CN[C@H]2N[C@@H](N)C[C@@H]2C1, C10H21N3:

Harmonic vibrations (cm^-1): 40, 56, 107, 135, 210, 236, 241, 258, 279, 290, 316, 324, 359, 408, 426, 448, 491, 532, 540, 577, 625, 716, 794, 805, 838, 851, 873, 885, 913, 924, 927, 940, 970, 976, 1015, 1028, 1053, 1074, 1102, 1113, 1128, 1149, 1156, 1168, 1173, 1187, 1203, 1226, 1264, 1272, 1293, 1305, 1311, 1338, 1345, 1351, 1373, 1380, 1389, 1394, 1406, 1409, 1414, 1423, 1426, 1451, 1478, 1490, 1494, 1496, 1502, 1505, 1519, 1521, 1667, 2910, 3003, 3010, 3015, 3027, 3030, 3034, 3037, 3043, 3054, 3063, 3087, 3095, 3102, 3110, 3121, 3129, 3483, 3521, 3552, 3567
Zero-point energy: 197.7 kcal/mol
Entropy at 298.15 K (vibrations below 60 cm^-1 counted as 60): 463.3 J/(mol K)
Rotational constants (GHz): 1.648, 0.454, 0.443

C[C@H](NO)c1cc[nH]n1, C5H9N3O:

Harmonic vibrations (cm^-1): 21, 113, 129, 213, 244, 310, 334, 383, 402, 519, 519, 665, 717, 743, 775, 871, 884, 938, 952, 984, 1014, 1050, 1067, 1113, 1132, 1184, 1202, 1297, 1324, 1345, 1390, 1412, 1420, 1482, 1491, 1496, 1511, 1513, 1578, 3035, 3047, 3127, 3137, 3264, 3282, 3476, 3691, 3838
Zero-point energy: 93.8 kcal/mol
Entropy at 298.15 K (vibrations below 60 cm^-1 counted as 60): 385.1 J/(mol K)
Rotational constants (GHz): 3.861, 0.949, 0.913

C=C(C)CSCCC, C7H14S:

Harmonic vibrations (cm^-1): 27, 60, 81, 136, 173, 182, 242, 247, 286, 380, 388, 418, 510, 670, 728, 750, 782, 832, 844, 907, 913, 923, 995, 1030, 1060, 1066, 1090, 1118, 1184, 1249, 1264, 1279, 1324, 1330, 1373, 1412, 1415, 1446, 1466, 1471, 1488, 1497, 1505, 1507, 1514, 1699, 3032, 3034, 3039, 3048, 3052, 3077, 3097, 3098, 3109, 3113, 3116, 3132, 3140, 3229
Zero-point energy: 122.3 kcal/mol
Entropy at 298.15 K (vibrations below 60 cm^-1 counted as 60): 425.1 J/(mol K)
Rotational constants (GHz): 2.340, 1.037, 0.828

COC(=O)[C@H]1N[C@@H](Oc2nnc(F)[nH]2)CS1, C7H9FN4O3S:

Harmonic vibrations (cm^-1): 34, 52, 64, 82, 97, 113, 129, 158, 188, 243, 266, 302, 332, 367, 402, 422, 511, 534, 557, 580, 620, 655, 668, 722, 728, 743, 760, 784, 814, 874, 905, 921, 950, 1013, 1028, 1033, 1055, 1062, 1119, 1172, 1178, 1186, 1200, 1223, 1240, 1264, 1283, 1348, 1371, 1419, 1464, 1471, 1481, 1486, 1499, 1507, 1524, 1604, 1630, 1794, 3072, 3075, 3087, 3088, 3150, 3158, 3191, 3494, 3596
Zero-point energy: 114.6 kcal/mol
Entropy at 298.15 K (vibrations below 60 cm^-1 counted as 60): 511.4 J/(mol K)
Rotational constants (GHz): 0.754, 0.340, 0.251